# Calculated conformers (gas phase, atoms numbered as in the SMILES, hydrogens last, ±0.4 kJ/mol)

## CC(=O)N[C@H]1CO[C@H](S)C1

conformer: shape | ΔE (kJ/mol)
1: C1-C2-N4-C5 176°; C2-N4-C5-C6 169°; O7-C8-S9-H19 63° | 0.00
2: C1-C2-N4-C5 -174°; C2-N4-C5-C6 78°; O7-C8-S9-H19 62° | 2.48
3: C1-C2-N4-C5 175°; C2-N4-C5-C6 172°; O7-C8-S9-H19 -78° | 7.31
4: C1-C2-N4-C5 -178°; C2-N4-C5-C6 -59°; O7-C8-S9-H19 55° | 10.00
5: C1-C2-N4-C5 -178°; C2-N4-C5-C6 -66°; O7-C8-S9-H19 76° | 10.92

## CC(=O)N[C@H]1CO[C@@H](S)C1

1: C1-C2-N4-C5 174°; C2-N4-C5-C6 162°; O7-C8-S9-H19 -58° | 0.00
2: C1-C2-N4-C5 -178°; C2-N4-C5-C6 79°; O7-C8-S9-H19 -62° | 6.30
3: C1-C2-N4-C5 -177°; C2-N4-C5-C6 -65°; O7-C8-S9-H19 83° | 6.32
4: C1-C2-N4-C5 180°; C2-N4-C5-C6 77°; O7-C8-S9-H19 72° | 14.62
5: C1-C2-N4-C5 177°; C2-N4-C5-C6 160°; O7-C8-S9-H19 71° | 15.72

## CC(=O)O[C@H]1C[C@H](C(C)=O)CO1

1: C1-C2-O4-C5 176°; C2-O4-C5-C6 163°; C6-C7-C8-C9 171° | 0.00
2: C1-C2-O4-C5 177°; C2-O4-C5-C6 83°; C6-C7-C8-C9 61° | 0.36
3: C1-C2-O4-C5 174°; C2-O4-C5-C6 161°; C6-C7-C8-C9 60° | 0.85
4: C1-C2-O4-C5 178°; C2-O4-C5-C6 84°; C6-C7-C8-C9 167° | 1.06
5: C1-C2-O4-C5 177°; C2-O4-C5-C6 83°; C6-C7-C8-C9 -54° | 2.59

## CC(=O)O[C@H]1C[C@H](C)CO1

1: C1-C2-O4-C5 175°; C2-O4-C5-C6 162° | 0.00
2: C1-C2-O4-C5 177°; C2-O4-C5-C6 85° | 0.31
3: C1-C2-O4-C5 178°; C2-O4-C5-C6 79° | 2.71
4: C1-C2-O4-C5 -177°; C2-O4-C5-C6 -61° | 9.18

## CC(=O)O[C@H]1C[C@@H](C)CO1

1: C1-C2-O4-C5 178°; C2-O4-C5-C6 83° | 0.00
2: C1-C2-O4-C5 178°; C2-O4-C5-C6 77° | 0.05
3: C1-C2-O4-C5 177°; C2-O4-C5-C6 79° | 0.12
4: C1-C2-O4-C5 -177°; C2-O4-C5-C6 -61° | 5.47
5: C1-C2-O4-C5 -10°; C2-O4-C5-C6 175° | 17.01

## CC(=O)O[C@H]1C[C@H](C2CC2)CO1

1: C1-C2-O4-C5 175°; C2-O4-C5-C6 162°; C6-C7-C8-C9 158° | 0.00
2: C1-C2-O4-C5 177°; C2-O4-C5-C6 85°; C6-C7-C8-C9 158° | 0.37
3: C1-C2-O4-C5 175°; C2-O4-C5-C6 161°; C6-C7-C8-C9 158° | 2.41
4: C1-C2-O4-C5 178°; C2-O4-C5-C6 84°; C6-C7-C8-C9 -41° | 4.82
5: C1-C2-O4-C5 178°; C2-O4-C5-C6 85°; C6-C7-C8-C9 -74° | 5.47